Calculated bonds broken and formed (isolated molecules, 298.15 K, bond dissociation enthalpies in kcal/mol, ±0.6 kcal/mol):

O=CCC(CO)Cc1ccccc1 + BrBr → O=CCC(Br)Cc1ccccc1 + OCBr
Broken: C-C in O=CCC(CO)Cc1ccccc1 86.4, Br-Br in BrBr 46.0
Formed: C-Br in O=CCC(Br)Cc1ccccc1 70.2, C-Br in OCBr 68.7
ΔH = 132.4 - 138.9 = -6.5 kcal/mol